## Electron affinities of radicals, calculated (isolated molecules, 298.15 K, machine-learned potential, ±3 kJ/mol)

| radical | anion | electron affinity (kJ/mol) |
| --- | --- | --- |
| C1CC23CCNCC2CCNCC3C[N]1 | C1CC23CCNCC2CCNCC3C[N-]1 | 98 |
| C1CC2CNCCC23CCNCC3C[N]1 | C1CC2CNCCC23CCNCC3C[N-]1 | 82 |
| C1CC23CCNCC2CNCCC3C[N]1 | C1CC23CCNCC2CNCCC3C[N-]1 | 87 |